**Geometry (computed, gas phase, Å, at the energy minimum)**

**N#CCC[C@H](C=O)C1CC1, C8H11NO**

21
N#CCC[C@H](C=O)C1CC1
H -0.0350 -2.0278 2.5341
C 0.1134 -0.0761 -0.3527
H -1.9836 0.0456 -0.7839
H 0.6988 -0.3748 2.3114
H -1.5301 0.6225 0.8184
H 0.9014 0.5678 0.0589
O -0.2212 -0.1460 -2.7385
C -1.2403 2.0487 -0.7709
N 0.5185 3.5024 0.5154
C -0.2695 2.8855 -0.0641
H -2.2263 2.4959 -0.6535
C 0.4925 -0.3586 -1.7869
H -0.9989 2.0549 -1.8324
C 0.4815 -1.3418 1.8812
C 0.1569 -1.3782 0.4159
H 1.6289 -2.9759 0.8992
H -0.5716 -2.1147 0.1011
H 1.4880 -0.8158 -1.9238
H 2.3576 -1.3207 0.6966
C -1.2366 0.6152 -0.2314
C 1.4757 -1.9082 0.9059

Rotational constants (GHz): 1.663, 0.949, 0.721

**C=C(C)C[C@H](O)[C@H](O)C(=O)OC, C8H14O4**

26
C=C(C)C[C@H](O)[C@H](O)C(=O)OC
H -1.0140 0.5393 -0.9965
C 1.7886 0.8272 -0.9814
H 0.4266 0.0636 1.0100
H -0.5614 -2.1267 -1.6905
C -0.2232 -0.6996 0.5752
H -1.7584 -2.8528 1.5965
O -1.1636 -1.3832 -1.5792
C -0.4319 -0.3776 -0.9060
H 2.9513 3.1876 -0.8217
H -1.2612 1.1878 2.1818
C 2.0235 3.0352 -0.2778
C 0.8968 -0.1909 -1.6502
H 2.2489 2.7276 0.7396
H -2.8017 0.2902 2.6700
H 2.4013 -1.3145 -1.2514
H 0.3023 -1.6553 0.6481
O 1.5695 -1.4255 -1.7289
H 1.4189 3.9337 -0.2856
C -1.8766 0.3005 2.1104
H 0.6660 0.1579 -2.6594
O 2.8768 0.5552 -0.5345
C -2.3376 -1.9870 1.2691
C -1.5072 -0.7421 1.3622
H -3.2262 -1.9114 1.8924
H -2.6365 -2.1717 0.2387
O 1.2290 2.0327 -0.9310

Rotational constants (GHz): 1.298, 0.603, 0.475

**C=C(C)C[C@H](O)[C@@H](O)C(=O)OC, C8H14O4**

26
C=C(C)C[C@H](O)[C@@H](O)C(=O)OC
O 0.9250 -1.8371 -1.3511
H -3.7929 -1.5219 -2.6000
O -2.3846 -0.5259 -1.4427
C -3.7043 -1.0622 -1.6197
H 0.3768 -1.7829 0.9682
H 3.6907 1.4284 1.5312
H -0.7516 0.6302 0.1116
H 0.1353 -0.0792 -2.0916
C 1.3931 0.5410 0.2470
H -0.3266 1.0447 2.3618
H 0.4489 -2.6347 -1.6187
H -3.9077 -1.8035 -0.8524
C 0.6090 1.5820 2.3908
C -1.4081 -1.4230 -1.5165
H 3.0040 2.7865 0.6598
H -4.3746 -0.2166 -1.5269
H 1.6054 1.1434 -0.6434
H 2.1651 -0.2347 0.2621
C 0.0373 -0.1202 0.0627
C -0.0389 -0.8127 -1.2975
H 0.7797 2.2439 3.2290
H 2.9338 2.7519 2.4268
C 2.8640 2.1413 1.5294
C 1.5471 1.4252 1.4555
O -1.5677 -2.5970 -1.7484
O -0.2584 -1.0670 1.0730

Rotational constants (GHz): 1.848, 0.461, 0.412

**C/C(=C/Cc1ccccc1)[N+](=O)[O-], C10H11NO2**

24
C/C(=C/Cc1ccccc1)[N+](=O)[O-]
C -2.3316 2.7011 0.7262
H 2.6631 -2.2896 1.8712
H 0.6907 0.0150 -1.8632
C -0.1229 -0.4065 -1.2809
C 1.6305 -1.6778 0.1033
H -2.8230 -0.1458 -1.0436
H -4.0871 1.6214 0.1266
O 2.6855 0.2071 -0.7596
C 0.3828 -1.3910 -0.2706
O 3.7671 -1.6702 -0.7286
C -0.2290 1.7424 0.0350
H -0.3846 -1.9649 0.2372
H 0.8519 1.7686 0.0062
C -0.9408 2.7410 0.6882
H -0.7907 -0.9379 -1.9612
N 2.7737 -0.9892 -0.5140
C -0.9013 0.6942 -0.5950
H -0.4100 3.5518 1.1672
H -2.8834 3.4794 1.2338
H 2.5905 -3.5178 0.6160
C -3.0071 1.6584 0.1046
C 2.0302 -2.7187 1.0951
H 1.1384 -3.1318 1.5585
C -2.2930 0.6607 -0.5526

Rotational constants (GHz): 1.901, 0.404, 0.375

**C/C(=C\Cc1ccccc1)[N+](=O)[O-], C10H11NO2**

24
C/C(=C\Cc1ccccc1)[N+](=O)[O-]
C -1.6185 -0.5050 -2.3001
C -0.1557 -0.9317 2.9426
H -2.2277 -1.3819 -2.4681
C 0.9823 -0.8017 1.9907
H -0.6074 1.2407 1.2981
H -1.3327 -0.9235 -0.2163
H 0.5659 2.6159 -1.6865
C -0.5462 1.4806 -3.1300
C 1.1653 0.0702 0.9993
C -0.3297 0.8837 -0.7967
H -0.6223 -1.9104 2.8524
C 0.2140 1.1491 0.5893
O 3.0372 -1.7842 1.4717
O 1.8611 -2.6262 3.0812
C -1.3334 0.3585 -3.3539
C -1.1171 -0.2442 -1.0318
C -0.0472 1.7404 -1.8566
H -0.8990 -0.1661 2.7423
H -1.7209 0.1552 -4.3419
H 2.0699 -0.0334 0.4147
H -0.3181 2.1541 -3.9439
H 0.7452 2.1021 0.5855
H 0.1868 -0.8325 3.9703
N 2.0481 -1.8096 2.1876

Rotational constants (GHz): 1.841, 0.359, 0.357

**CC(C)[C@]1(C(F)F)C[C@H](CO)Sc2scnc2[C@H]1C(F)(F)F, C13H16F5NOS2**

38
CC(C)[C@]1(C(F)F)C[C@H](CO)Sc2scnc2[C@H]1C(F)(F)F
H -3.0325 -0.3791 -1.0349
H -1.5100 0.2922 -2.8980
H -2.8471 0.2510 0.6034
H -0.5644 -1.1208 -1.6689
C -1.5309 1.1865 -0.8998
H 1.8684 -4.2765 0.1071
N 2.1063 1.4323 2.0916
S 0.9115 -2.3160 1.5258
H -1.5263 2.2119 -0.5372
C 3.2339 0.9439 2.5224
C 1.0076 1.0269 -0.9727
F 1.1648 0.4831 -2.2160
F -0.1247 3.1072 1.2813
H 1.7413 -1.5793 -0.5836
C -0.2658 0.4910 -0.3031
C -2.8350 0.5196 -0.4501
H -2.4947 1.7346 -2.7255
C 1.2277 0.4206 1.7975
F 0.9554 2.3703 -1.1348
S 3.3324 -0.7693 2.5635
H -3.6626 1.2066 -0.6202
F -1.9853 2.1431 1.7504
H 1.9151 0.8016 -0.4173
C 0.7740 -1.9686 -0.2654
H 0.4329 -3.1386 -2.0192
H 4.0602 1.5580 2.8448
H -1.2678 -1.3984 -0.0875
C -0.1545 0.7017 1.2577
H -0.7437 1.8791 -2.8266
C -1.5521 1.2744 -2.4286
O 1.6696 -4.1770 -0.8280
C 1.7145 -0.8454 1.9870
C -0.6509 2.0274 1.8457
H -0.3555 -3.7810 -0.5747
H -0.8156 -0.0429 1.7090
C -0.3800 -1.0249 -0.5979
C 0.5623 -3.3144 -0.9524
F -0.3786 2.0692 3.1553

Rotational constants (GHz): 0.298, 0.245, 0.180